Vibrations (computed, gas phase, harmonic)

CCOC[C@H](c1cc2nnoc2cn1)[C@@]12CCC[C@H]1CCNCC2, C18H26N4O2

Frequencies (harmonic, cm-1): 29, 31, 37, 61, 70, 81, 87, 123, 150, 159, 179, 184, 196, 206, 225, 246, 252, 269, 288, 321, 356, 378, 395, 407, 422, 434, 456, 472, 497, 528, 557, 578, 586, 611, 628, 644, 680, 706, 732, 776, 782, 795, 802, 819, 825, 827, 849, 872, 892, 910, 923, 928, 932, 935, 950, 976, 989, 999, 1022, 1040, 1051, 1060, 1084, 1088, 1107, 1111, 1122, 1140, 1146, 1162, 1176, 1186, 1190, 1200, 1203, 1234, 1246, 1252, 1262, 1266, 1274, 1285, 1290, 1299, 1306, 1312, 1318, 1320, 1327, 1339, 1348, 1362, 1370, 1378, 1388, 1390, 1392, 1403, 1412, 1434, 1448, 1457, 1470, 1484, 1488, 1490, 1492, 1494, 1495, 1500, 1507, 1508, 1514, 1516, 1519, 1536, 1632, 1654, 2943, 2948, 2980, 3007, 3013, 3016, 3030, 3033, 3046, 3048, 3049, 3051, 3060, 3070, 3072, 3075, 3079, 3083, 3086, 3105, 3129, 3132, 3134, 3193, 3218, 3553
Zero-point energy: 1134.6 kJ/mol
Entropy at 298.15 K (vibrations below 60 cm^-1 counted as 60): 634.2 J/(mol K)
Rotational constants (GHz): 0.304, 0.196, 0.157

CCOC[C@H](c1cc2nnoc2cn1)[C@@]12CCC[C@@H]1CCNCC2, C18H26N4O2

Frequencies (harmonic, cm-1): 28, 41, 42, 58, 71, 83, 105, 125, 153, 178, 179, 192, 216, 239, 241, 255, 264, 283, 292, 313, 358, 371, 387, 397, 416, 432, 443, 463, 510, 532, 548, 567, 578, 594, 632, 634, 666, 724, 733, 776, 788, 796, 825, 828, 834, 857, 876, 884, 893, 914, 920, 928, 935, 943, 948, 975, 986, 988, 1011, 1029, 1033, 1048, 1062, 1075, 1097, 1103, 1134, 1143, 1154, 1165, 1167, 1179, 1191, 1195, 1207, 1220, 1225, 1256, 1264, 1274, 1279, 1286, 1291, 1292, 1306, 1316, 1320, 1324, 1337, 1344, 1360, 1366, 1370, 1372, 1380, 1391, 1399, 1406, 1416, 1435, 1441, 1455, 1473, 1473, 1490, 1493, 1494, 1496, 1496, 1500, 1507, 1509, 1514, 1518, 1519, 1538, 1629, 1654, 2958, 2959, 2975, 2983, 3000, 3014, 3020, 3024, 3028, 3032, 3034, 3043, 3047, 3047, 3066, 3073, 3074, 3091, 3100, 3111, 3122, 3130, 3131, 3196, 3240, 3532
Zero-point energy: 1134.6 kJ/mol
Entropy at 298.15 K (vibrations below 60 cm^-1 counted as 60): 628.8 J/(mol K)
Rotational constants (GHz): 0.365, 0.166, 0.140

OCCC#COc1nc(Br)no1, C6H5BrN2O3

Frequencies (harmonic, cm-1): 32, 41, 65, 112, 154, 173, 210, 274, 335, 347, 368, 386, 406, 478, 516, 567, 668, 753, 755, 795, 867, 899, 957, 991, 1064, 1070, 1105, 1217, 1242, 1251, 1291, 1360, 1393, 1402, 1432, 1478, 1514, 1529, 1618, 2378, 3023, 3059, 3106, 3113, 3751
Zero-point energy: 296.4 kJ/mol
Entropy at 298.15 K (vibrations below 60 cm^-1 counted as 60): 456.1 J/(mol K)
Rotational constants (GHz): 1.008, 0.387, 0.282

C=C(C)C[C@H](OC)OC(C)=O, C8H14O3

Frequencies (harmonic, cm-1): 36, 55, 69, 84, 89, 128, 139, 180, 197, 219, 278, 344, 383, 409, 440, 496, 525, 575, 608, 634, 728, 843, 866, 918, 954, 987, 996, 1031, 1036, 1063, 1070, 1080, 1108, 1177, 1186, 1218, 1254, 1282, 1308, 1344, 1388, 1413, 1416, 1433, 1452, 1477, 1480, 1485, 1488, 1496, 1500, 1506, 1520, 1706, 1794, 3019, 3031, 3050, 3065, 3074, 3089, 3097, 3112, 3128, 3141, 3141, 3156, 3180, 3230
Zero-point energy: 558.7 kJ/mol
Entropy at 298.15 K (vibrations below 60 cm^-1 counted as 60): 478.5 J/(mol K)
Rotational constants (GHz): 1.208, 0.944, 0.675

C[C@H](C(=O)O)c1ccccc1, C9H10O2

Frequencies (harmonic, cm-1): 37, 43, 99, 179, 222, 237, 286, 338, 410, 446, 499, 569, 618, 626, 651, 712, 741, 769, 829, 859, 862, 934, 991, 1008, 1012, 1022, 1051, 1088, 1102, 1119, 1172, 1176, 1202, 1224, 1284, 1314, 1343, 1372, 1412, 1416, 1490, 1498, 1504, 1533, 1634, 1652, 1811, 3050, 3080, 3130, 3143, 3174, 3177, 3188, 3197, 3209, 3768
Zero-point energy: 451.7 kJ/mol
Entropy at 298.15 K (vibrations below 60 cm^-1 counted as 60): 413.2 J/(mol K)
Rotational constants (GHz): 2.077, 0.718, 0.711

CC(C)c1cccc(C(C)C)n1, C11H17N

Frequencies (harmonic, cm-1): 29, 46, 103, 126, 138, 226, 228, 235, 259, 281, 286, 310, 314, 346, 463, 471, 474, 580, 608, 693, 693, 764, 831, 850, 910, 911, 933, 934, 944, 977, 978, 1003, 1008, 1082, 1113, 1128, 1137, 1140, 1170, 1184, 1189, 1231, 1263, 1270, 1349, 1350, 1382, 1388, 1395, 1396, 1412, 1414, 1472, 1488, 1491, 1492, 1497, 1500, 1506, 1507, 1522, 1522, 1624, 1638, 3034, 3034, 3035, 3036, 3039, 3039, 3110, 3110, 3112, 3113, 3120, 3120, 3124, 3124, 3181, 3193, 3204
Zero-point energy: 675.5 kJ/mol
Entropy at 298.15 K (vibrations below 60 cm^-1 counted as 60): 457.2 J/(mol K)
Rotational constants (GHz): 1.249, 0.699, 0.554